## Calculated acidities (isolated molecules, 298.15 K, from a machine-learned potential, ±2 kJ/mol)

### C[Si](C)(C)CC(O)c1ccc(N)cc1

ion formed: atom | deprotonation enthalpy (kJ/mol)
C[Si](C)(C)CC(O)c1ccc([NH-])cc1: N | 1507

### Cc1ccc(C(C)O)cc1

Cc1ccc(C(C)[O-])cc1: O | 1546

### Cc1ccc(CC(N)O)cc1

Cc1ccc(CC(N)[O-])cc1: O | 1534
Cc1ccc(CC([NH-])O)cc1: N | 1584

### Cc1ccc(CC(O)[Si](C)(C)C)cc1

Cc1ccc(CC([O-])[Si](C)(C)C)cc1: O | 1534

### N#CC(O)CBr

N#CC([O-])CBr: O | 1445

### N#CC(O)CCCO

N#CC([O-])CCCO: O | 1438
N#C[C-](O)CCCO: C | 1566

### N#CC(O)CF

N#CC([O-])CF: O | 1462
N#C[C-](O)CF: C | 1502

### N#CC(O)COC(F)(F)F

N#CC([O-])COC(F)(F)F: O | 1441